## Bonds broken and formed (calculated, gas phase, 298.15 K, bond dissociation enthalpies in kJ/mol, from a machine-learned potential, ±2 kJ/mol)

CC(=O)CBr + [H][H] (hydrogen) → CBr (bromomethane) + CC=O (acetaldehyde): ΔH -21 kJ/mol
  broken: C-C in CC(=O)CBr 338, H-H in [H][H] (hydrogen) 435
  formed: C-H in CBr (bromomethane) 421, C-H in CC=O (acetaldehyde) 373

CC(=O)CC(=O)CC(C)=O + Br (hydrogen bromide) → CC(=O)CC(=O)CC(=O)Br + C (methane): ΔH -1 kJ/mol
  broken: C-C in CC(=O)CC(=O)CC(C)=O 358, Br-H in Br (hydrogen bromide) 365
  formed: C-Br in CC(=O)CC(=O)CC(=O)Br 286, C-H in C (methane) 438

CC(=O)CC(=O)CC(C)C + N (ammonia) → CC(C)CC(=O)CN + CC=O (acetaldehyde): ΔH 63 kJ/mol
  broken: C-C in CC(=O)CC(=O)CC(C)C 325, N-H in N (ammonia) 449
  formed: C-N in CC(C)CC(=O)CN 338, C-H in CC=O (acetaldehyde) 373

CC(=O)CC(=O)CCN + Cl (hydrogen chloride) → NCCC(=O)CCl + CC=O (acetaldehyde): ΔH 62 kJ/mol
  broken: C-C in CC(=O)CC(=O)CCN 323, Cl-H in Cl (hydrogen chloride) 431
  formed: C-Cl in NCCC(=O)CCl 319, C-H in CC=O (acetaldehyde) 373